Reaction enthalpies from bond strengths (calculated, isolated molecules, 298.15 K, bond dissociation enthalpies in kJ/mol, machine-learned potential, ±3 kJ/mol):

COc1ccc(C2C=CC(C(=O)O)C=C2)cc1 + chloromethane, CCl → methane, C + COc1ccc(C2C=CC(C(=O)O)C=C2)cc1Cl
Broken: H-C in COc1ccc(C2C=CC(C(=O)O)C=C2)cc1 469.7, C-Cl in chloromethane, CCl 349.7
Formed: H-C in methane, C 438.0, C-Cl in COc1ccc(C2C=CC(C(=O)O)C=C2)cc1Cl 397.5
ΔH = 819.4 - 835.5 = -16.1 kJ/mol

CS(=O)(=O)C1C=CCC=C1 + chloromethane, CCl → dimethyl sulfone, CS(C)(=O)=O + ClC1C=CCC=C1
Broken: S-C in CS(=O)(=O)C1C=CCC=C1 208.1, C-Cl in chloromethane, CCl 349.7
Formed: S-C in dimethyl sulfone, CS(C)(=O)=O 302.3, C-Cl in ClC1C=CCC=C1 255.3
ΔH = 557.8 - 557.6 = 0.2 kJ/mol